Distorted molecules, computed positions (Å) and forces (kJ/mol/Å, ±0.9). Atoms in the order of the SMILES, hydrogens last

## C=CO[C@H](/C=C\CCl)[C@H]1CO1

Energy above the relaxed shape: 535.4 kJ/mol

22
positions, forces
C -0.605 -2.845 -0.242 616.5 -7.9 -644.6
C 0.464 -2.365 -1.124 -373.2 -328.5 196.9
O 0.999 -1.212 -1.220 108.0 501.9 120.1
C 0.599 0.010 -0.117 -356.7 -869.2 -2.1
C -0.804 0.330 -0.508 -82.0 170.2 47.7
C -1.676 0.883 0.385 154.4 -193.1 -117.6
C -1.248 0.910 1.843 -1145.0 344.1 -354.6
Cl -2.130 -0.294 2.739 -102.4 -133.3 71.3
C 1.675 0.837 -0.214 276.1 693.7 -109.2
C 1.411 2.259 -0.935 1247.6 -585.8 1071.7
O 1.478 2.006 0.664 -51.6 6.6 -325.9
H -0.747 -3.862 -0.393 -78.5 -142.1 28.3
H -0.946 -2.234 0.436 -208.0 258.3 349.5
H 0.953 -2.920 -1.946 -76.7 -63.7 70.3
H 0.598 -0.741 0.808 13.4 193.3 -132.2
H -1.084 0.218 -1.560 27.8 0.2 32.4
H -2.711 1.097 0.021 96.7 -2.2 92.1
H -0.401 0.744 2.120 965.4 -90.1 210.6
H -1.740 1.845 2.153 111.2 -4.4 61.8
H 2.690 0.460 -0.216 -21.9 -16.6 0.5
H 2.259 2.766 -1.258 138.3 63.8 -11.6
H 0.696 2.381 -1.405 -1259.7 204.8 -655.4

## C=C[C@H](N/C=C\N)c1ccc(OC)cc1

Energy above the relaxed shape: 137.6 kJ/mol

31
positions, forces
C -3.042 -1.156 2.128 3.3 1.0 -3.0
C -2.387 -0.727 1.051 -6.5 6.5 -1.2
C -1.206 0.199 1.109 42.1 14.3 9.2
N -1.545 1.424 0.393 -343.5 -97.9 -35.3
C -0.795 2.518 0.410 977.9 -584.0 391.1
C -0.892 3.716 0.105 -224.4 523.0 -185.4
N -2.182 4.078 -0.333 -85.0 119.0 -37.2
C 0.010 -0.470 0.498 0.9 4.9 -4.3
C 0.291 -0.378 -0.858 0.6 -2.9 3.9
C 1.385 -1.041 -1.415 -2.6 3.0 -2.7
C 2.212 -1.807 -0.600 1.3 -0.8 0.3
O 3.307 -2.487 -1.036 -1.3 -0.2 2.7
C 3.607 -2.401 -2.414 -2.9 2.7 -2.2
C 1.939 -1.906 0.766 -0.1 -0.7 -1.8
C 0.850 -1.243 1.301 -1.2 0.4 1.8
H -2.745 -0.847 3.122 -0.3 0.8 1.1
H -3.882 -1.831 2.047 2.4 0.4 -0.7
H -2.687 -1.041 0.058 -0.2 -0.6 -1.2
H -0.981 0.400 2.166 -0.1 5.6 -4.1
H -2.462 1.748 0.678 -56.0 -62.0 -16.0
H 0.396 2.203 0.811 -310.8 91.9 -105.8
H -0.161 4.502 0.191 12.7 -32.4 9.6
H -2.195 4.953 -0.829 -14.7 2.5 -9.7
H -2.605 3.360 -0.905 3.7 7.6 -11.0
H -0.343 0.231 -1.487 1.0 0.1 -1.6
H 1.580 -0.943 -2.472 -0.4 -0.2 1.8
H 2.796 -2.805 -3.022 0.6 0.2 0.9
H 3.802 -1.369 -2.712 0.3 -0.8 0.3
H 4.501 -2.995 -2.563 2.0 -1.4 -0.3
H 2.596 -2.502 1.384 0.3 -0.4 0.5
H 0.645 -1.327 2.361 1.0 0.4 0.1

## COc1ccc(/C=N/C[Si](C)(C)C)cc1

Energy above the relaxed shape: 52.5 kJ/mol

34
positions, forces
C -0.184 6.102 1.031 235.7 235.4 130.5
O 0.857 5.152 0.992 -93.9 -94.3 13.6
C 0.396 3.859 1.005 59.2 -118.4 -29.9
C 1.414 2.866 0.958 -20.8 5.2 1.0
C 1.096 1.512 0.925 -83.3 139.9 -25.0
C -0.265 1.151 0.893 125.4 -226.0 41.8
C -0.661 -0.270 0.857 187.2 -26.0 15.6
N 0.210 -1.218 0.866 -72.3 18.9 -21.9
C -0.291 -2.590 0.734 -60.3 79.6 49.9
Si 0.128 -3.232 -0.959 -1.1 23.1 -90.1
C 1.964 -3.299 -1.210 98.1 87.7 226.2
C -0.649 -2.100 -2.236 95.1 42.5 -80.4
C -0.584 -4.922 -1.127 -34.0 -65.3 -150.0
C -1.230 2.076 0.994 -177.4 132.7 -39.1
C -0.941 3.426 1.000 132.0 130.7 28.4
H -0.762 6.076 1.939 -30.2 -40.5 35.5
H 0.362 7.098 1.063 -73.3 -108.5 -21.4
H -0.789 6.074 0.187 -110.2 -19.5 -150.5
H 2.439 3.214 0.913 -2.8 -10.0 10.6
H 1.822 0.741 0.873 57.1 -38.9 -1.0
H -1.702 -0.474 0.860 -114.5 -21.7 -9.7
H -1.386 -2.679 0.959 57.4 9.9 -25.0
H 0.224 -3.198 1.460 24.7 -30.6 35.1
H 2.447 -4.025 -0.501 -46.3 62.2 -40.2
H 2.454 -2.294 -1.012 -60.8 -105.9 -17.4
H 2.275 -3.612 -2.160 19.5 -38.3 -152.1
H -0.449 -2.441 -3.291 -8.3 27.1 98.9
H -1.718 -2.033 -2.129 -48.8 3.5 11.4
H -0.230 -1.068 -2.130 -31.0 -71.2 -13.4
H -0.198 -5.586 -0.384 18.8 -45.5 63.7
H -0.320 -5.407 -2.118 -31.3 66.2 95.2
H -1.681 -4.908 -1.050 25.5 -4.8 -0.9
H -2.289 1.821 0.976 26.4 -24.7 6.3
H -1.708 4.161 1.020 -61.7 25.8 4.3

## N#CCc1ccnc(C(F)(F)F)n1

Energy above the relaxed shape: 357.3 kJ/mol

17
positions, forces
N 0.687 1.666 3.858 -454.1 -127.9 -504.8
C -0.114 1.410 2.947 382.5 63.4 406.4
C -0.958 0.890 1.780 -58.3 279.0 187.5
C -0.051 0.408 0.711 -364.4 -221.1 -333.6
C 1.283 0.321 0.688 262.8 136.3 377.4
C 1.973 -0.270 -0.293 -517.8 -329.7 -663.9
N 1.138 -0.873 -1.423 241.6 196.9 303.7
C -0.212 -0.616 -1.321 667.8 -473.6 -715.1
C -0.964 -1.234 -2.510 -83.8 720.6 42.5
F -2.287 -0.592 -2.394 235.6 -212.3 -118.6
F -0.390 -0.779 -3.685 -129.5 -124.9 132.3
F -1.006 -2.459 -2.400 -76.0 -384.6 -74.3
N -0.811 -0.094 -0.460 -370.6 592.1 1051.9
H -1.457 1.874 1.348 45.1 -207.4 84.6
H -1.748 0.204 2.285 133.0 85.2 -153.6
H 1.929 0.633 1.559 -114.2 3.2 -72.2
H 2.949 -0.463 -0.564 200.1 4.6 49.9